# Conformers of O[C@@H]1CC[C@H]2CCCCC[C@H]2C1 (calculated, isolated molecules, atoms numbered as in the SMILES, hydrogens last, from a machine-learned potential, ±0.004 eV)

{"conformer": "1", "shape": "H13-O1-C2-C3 -57°; O1 on C2 equatorial; C6 on C5 equatorial; C10 on C11 axial", "delta_e_ev": 0.000}
{"conformer": "2", "shape": "H13-O1-C2-C3 178°; O1 on C2 equatorial; C6 on C5 equatorial; C10 on C11 axial", "delta_e_ev": 0.002}
{"conformer": "3", "shape": "H13-O1-C2-C3 -59°; O1 on C2 axial; C6 on C5 axial; C10 on C11 equatorial", "delta_e_ev": 0.020}
{"conformer": "4", "shape": "H13-O1-C2-C3 178°; O1 on C2 axial; C6 on C5 axial; C10 on C11 equatorial", "delta_e_ev": 0.021}
{"conformer": "5", "shape": "H13-O1-C2-C3 179°; O1 on C2 equatorial; C6 on C5 equatorial; C10 on C11 axial", "delta_e_ev": 0.071}